Computed positions (Å), a relaxed molecule. Atoms in no particular order

atom x y z
H1 -2.171 0.583 -0.941
O2 -0.292 0.175 -0.202
H3 3.204 -0.470 1.602
O4 -1.151 0.239 2.189
H5 -0.590 -1.641 2.860
H6 2.703 1.101 0.946
H7 2.406 -0.383 0.014
C8 2.448 0.042 1.016
H9 0.501 -0.235 -3.946
H10 -2.335 -1.311 2.751
C11 -1.374 -1.174 2.269
C12 -1.134 0.898 -1.089
H13 0.880 -0.632 -2.176
C14 0.273 -0.109 -2.899
H15 -1.347 1.180 -3.243
H16 -1.390 -1.614 1.273
O17 1.203 -0.142 1.684
H18 -1.090 1.970 -0.863
C19 -0.737 0.665 -2.510
P20 -0.003 0.856 1.261

Bonds of each atom but hydrogen, with their lengths:
O2: C12 1.421, P20 1.639
O4: C11 1.433, P20 1.600
C8: H3 1.085, H6 1.092, H7 1.089, O17 1.425
C11: O4 1.433, H5 1.087, H10 1.084, H16 1.089
C12: H1 1.094, O2 1.421, H18 1.096, C19 1.494
C14: H9 1.079, H13 1.079, C19 1.331
O17: C8 1.425, P20 1.622
C19: C12 1.494, C14 1.331, H15 1.084
P20: O2 1.639, O4 1.600, O17 1.622

Double bond: C14=C19

SMILES: C=CCOP(OC)OC

Atoms in the order of the SMILES: C14, C19, C12, O2, P20, O17, C8, O4, C11